**Bond strengths, computed (gas phase, 298.15 K, some bonds left out, ±0.4 kcal/mol)**

NCc1cnnnc1

| bond | radicals formed | bond dissociation enthalpy (kcal/mol) |
| --- | --- | --- |
| C-H | NCc1[c]nnnc1 + hydrogen atom, [H] | 106.3 |
| N-H | [NH]Cc1cnnnc1 + hydrogen atom, [H] | 100.5 |
| C-C | [CH2]N + [c]1cnnnc1 | 95.0 |
| C-H | N[CH]c1cnnnc1 + hydrogen atom, [H] | 77.5 |
| C-N | amino radical, [NH2] + [CH2]c1cnnnc1 | 73.7 |

NCc1cnno1

| bond | radicals formed | bond dissociation enthalpy (kcal/mol) |
| --- | --- | --- |
| C-H | NCc1[c]nno1 + hydrogen atom, [H] | 121.8 |
| N-H | [NH]Cc1cnno1 + hydrogen atom, [H] | 100.6 |
| C-H | N[CH]c1cnno1 + hydrogen atom, [H] | 78.4 |
| C-N | amino radical, [NH2] + [CH2]c1cnno1 | 73.7 |

NCc1cnon1

| bond | radicals formed | bond dissociation enthalpy (kcal/mol) |
| --- | --- | --- |
| C-H | NCc1[c]non1 + hydrogen atom, [H] | 119.6 |
| C-C | [CH2]N + [c]1cnon1 | 104.4 |
| N-H | [NH]Cc1cnon1 + hydrogen atom, [H] | 100.8 |
| C-H | N[CH]c1cnon1 + hydrogen atom, [H] | 83.5 |
| C-N | amino radical, [NH2] + [CH2]c1cnon1 | 76.6 |